Enthalpies of isomers, calculated (gas phase, 298.15 K)

C10H11NO2 (±1 kJ/mol)

isomer: ΔH relative to the lowest isomer listed (kJ/mol)
Nc1cccc(/C=C\CC(=O)O)c1: 5.8
Nc1cccc(/C=C/CC(=O)O)c1: 0.0

C11H12N2O2 (±3 kJ/mol)

COc1ccc(C[C@H](CC#N)N=O)cc1: 0.0
COC[C@H](Cc1ccc(C#N)cc1)N=O: 9.9

C6H13N3O3 (±2 kJ/mol)

O=C[C@H]1CN[C@H](NO)[C@@H](NO)C1: 141.6
CN(C)[C@H]1COCN[C@@H]1[N+](=O)[O-]: 164.4
CN[C@]1(O)C[C@@](C=O)(NO)CN1: 0.0